Conformers, calculated (gas phase, atoms numbered as in the SMILES, hydrogens last, machine-learned potential, ±0.1 kcal/mol)

CCCS(=O)(=O)C[C@H]([C@H]1CCCS1)N1CCC[C@H](S(N)(=O)=O)C1:

conformer	shape	relative energy (kcal/mol)
1	C1-C2-C3-S4 -178°; C2-C3-S4-O5 46°; C3-S4-C7-C8 -93°; S4-C7-C8-C9 -171°; C7-C8-C9-C10 57°; C8 on N14 equatorial; S19 on C18 axial; hydrogen bond N20-H···O6 1.98 Å	0.00
2	C1-C2-C3-S4 178°; C2-C3-S4-O5 -56°; C3-S4-C7-C8 -93°; S4-C7-C8-C9 -105°; C7-C8-C9-C10 59°; C8 on N14 equatorial; S19 on C18 axial	4.58
3	C1-C2-C3-S4 -177°; C2-C3-S4-O5 175°; C3-S4-C7-C8 -72°; S4-C7-C8-C9 -106°; C7-C8-C9-C10 64°	9.06
4	C1-C2-C3-S4 180°; C2-C3-S4-O5 61°; C3-S4-C7-C8 57°; S4-C7-C8-C9 -160°; C7-C8-C9-C10 -56°; hydrogen bond N20-H···O6 2.12 Å	10.97
5	C1-C2-C3-S4 179°; C2-C3-S4-O5 -67°; C3-S4-C7-C8 39°; S4-C7-C8-C9 173°; C7-C8-C9-C10 54°	12.29

CCCS(=O)(=O)C[C@H]([C@@H]1CCCS1)N1CCC[C@H](S(N)(=O)=O)C1:

conformer	shape	relative energy (kcal/mol)
1	C1-C2-C3-S4 -179°; C2-C3-S4-O5 -69°; C3-S4-C7-C8 160°; S4-C7-C8-C9 -167°; C7-C8-C9-C10 172°; C8 on N14 equatorial; S19 on C18 equatorial	0.00
2	C1-C2-C3-S4 -68°; C2-C3-S4-O5 79°; C3-S4-C7-C8 -80°; S4-C7-C8-C9 -159°; C7-C8-C9-C10 76°	5.03
3	C1-C2-C3-S4 -177°; C2-C3-S4-O5 66°; C3-S4-C7-C8 44°; S4-C7-C8-C9 177°; C7-C8-C9-C10 63°	5.86
4	C1-C2-C3-S4 78°; C2-C3-S4-O5 59°; C3-S4-C7-C8 42°; S4-C7-C8-C9 172°; C7-C8-C9-C10 176°	6.31
5	C1-C2-C3-S4 -79°; C2-C3-S4-O5 68°; C3-S4-C7-C8 -89°; S4-C7-C8-C9 -168°; C7-C8-C9-C10 173°	7.00

CCCS(=O)(=O)c1ccc(C)cc1NN:

conformer	shape	relative energy (kcal/mol)
1	C1-C2-C3-S4 177°; C2-C3-S4-O5 179°; C3-S4-C7-C8 -106°; C12-C13-N14-N15 -16°; C13-N14-N15-H30 -41°; hydrogen bond N14-H···O5 2.03 Å	0.00
2	C1-C2-C3-S4 79°; C2-C3-S4-O5 -49°; C3-S4-C7-C8 -106°; C12-C13-N14-N15 -15°; C13-N14-N15-H30 -95°; hydrogen bond N14-H···O6 1.99 Å	0.40
3	C1-C2-C3-S4 180°; C2-C3-S4-O5 62°; C3-S4-C7-C8 105°; C12-C13-N14-N15 16°; C13-N14-N15-H30 -78°; hydrogen bond N14-H···O5 2.02 Å	0.44
4	C1-C2-C3-S4 -94°; C2-C3-S4-O5 177°; C3-S4-C7-C8 -104°; C12-C13-N14-N15 -17°; C13-N14-N15-H30 147°; hydrogen bond N14-H···O5 2.00 Å	0.62
5	C1-C2-C3-S4 -179°; C2-C3-S4-O5 54°; C3-S4-C7-C8 -89°; C12-C13-N14-N15 -19°; C13-N14-N15-H30 -99°; hydrogen bond N14-H···O5 1.92 Å	0.67

CCCS[C@H]1CCN(C(=O)Nc2nnno2)C1:

conformer	shape	relative energy (kcal/mol)
1	C1-C2-C3-S4 -174°; C2-C3-S4-C5 -58°; C3-S4-C5-C6 -168°; C7-N8-C9-O10 171°; N8-C9-N11-C12 180°	0.00
2	C1-C2-C3-S4 177°; C2-C3-S4-C5 65°; C3-S4-C5-C6 60°; C7-N8-C9-O10 -1°; N8-C9-N11-C12 -55°	0.58
3	C1-C2-C3-S4 179°; C2-C3-S4-C5 72°; C3-S4-C5-C6 72°; C7-N8-C9-O10 -179°; N8-C9-N11-C12 -180°	0.59
4	C1-C2-C3-S4 60°; C2-C3-S4-C5 59°; C3-S4-C5-C6 63°; C7-N8-C9-O10 179°; N8-C9-N11-C12 -178°	0.63
5	C1-C2-C3-S4 -67°; C2-C3-S4-C5 175°; C3-S4-C5-C6 70°; C7-N8-C9-O10 159°; N8-C9-N11-C12 -55°	0.99

CCCSCCOc1cnc2cccnc2n1:

conformer	shape	relative energy (kcal/mol)
1	C1-C2-C3-S4 178°; C2-C3-S4-C5 75°; C3-S4-C5-C6 79°; S4-C5-C6-O7 -170°; C5-C6-O7-C8 78°	0.00
2	C1-C2-C3-S4 -66°; C2-C3-S4-C5 -76°; C3-S4-C5-C6 -78°; S4-C5-C6-O7 168°; C5-C6-O7-C8 -78°	0.76
3	C1-C2-C3-S4 66°; C2-C3-S4-C5 -98°; C3-S4-C5-C6 -77°; S4-C5-C6-O7 171°; C5-C6-O7-C8 -78°	0.82
4	C1-C2-C3-S4 178°; C2-C3-S4-C5 -172°; C3-S4-C5-C6 69°; S4-C5-C6-O7 59°; C5-C6-O7-C8 -98°	0.84
5	C1-C2-C3-S4 -178°; C2-C3-S4-C5 -169°; C3-S4-C5-C6 -75°; S4-C5-C6-O7 172°; C5-C6-O7-C8 -79°	1.70

CCCSc1ccnc(CCC(F)F)n1:

conformer	shape	relative energy (kcal/mol)
1	C1-C2-C3-S4 177°; C2-C3-S4-C5 -79°; C3-S4-C5-C6 176°; N8-C9-C10-C11 -80°; C9-C10-C11-C12 -64°	0.00
2	C1-C2-C3-S4 178°; C2-C3-S4-C5 -78°; C3-S4-C5-C6 177°; N8-C9-C10-C11 -97°; C9-C10-C11-C12 -180°	0.50
3	C1-C2-C3-S4 -179°; C2-C3-S4-C5 80°; C3-S4-C5-C6 -178°; N8-C9-C10-C11 -52°; C9-C10-C11-C12 -64°	0.53
4	C1-C2-C3-S4 -177°; C2-C3-S4-C5 78°; C3-S4-C5-C6 -177°; N8-C9-C10-C11 162°; C9-C10-C11-C12 -178°	0.68
5	C1-C2-C3-S4 -68°; C2-C3-S4-C5 101°; C3-S4-C5-C6 -178°; N8-C9-C10-C11 138°; C9-C10-C11-C12 -63°	0.93